Distorted molecules, calculated positions (Å) and forces (eV/Å, ±0.009). Atoms in the order of the SMILES, hydrogens last

N#CC[C@@H]1CC[C@@H](c2ccncc2)CC1

Energy above the relaxed shape: 0.567 eV

atom x y z Fx Fy Fz
N1 -1.334 -3.049 -3.619 0.375 -3.861 -0.243
C2 -1.454 -1.933 -3.529 -0.354 5.363 0.185
C3 -1.585 -0.414 -3.420 -1.292 -2.601 0.930
C4 -1.045 0.072 -2.093 0.568 -0.608 0.482
C5 0.478 -0.225 -1.982 -0.462 1.872 0.226
C6 1.041 0.336 -0.642 0.206 0.005 -0.795
C7 0.310 -0.245 0.588 -0.456 -1.355 -2.172
C8 0.891 0.257 1.827 -0.225 -0.137 1.110
C9 1.459 -0.607 2.757 0.294 -0.973 0.601
C10 1.952 -0.111 3.990 -0.236 -2.497 -1.915
N11 1.909 1.138 4.284 0.520 2.147 1.346
C12 1.401 1.965 3.402 -1.751 2.236 -1.486
C13 0.816 1.597 2.170 1.085 0.187 0.885
C14 -1.213 0.004 0.425 0.306 -0.045 0.423
C15 -1.793 -0.539 -0.893 1.349 1.130 0.179
H16 -2.665 -0.231 -3.512 0.284 0.173 0.019
H17 -1.093 0.014 -4.239 0.743 0.621 -1.176
H18 -1.210 1.141 -2.070 0.112 0.445 0.024
H19 0.990 0.239 -2.858 -0.198 -0.252 0.664
H20 0.644 -1.275 -2.041 0.098 -0.964 -0.002
H21 2.125 0.108 -0.597 -0.532 0.180 0.132
H22 0.932 1.442 -0.651 0.098 -0.518 0.051
H23 0.472 -1.348 0.550 -0.121 0.550 0.045
H24 1.487 -1.701 2.547 0.055 0.996 0.182
H25 2.425 -0.774 4.697 -0.057 -0.204 0.156
H26 1.306 3.056 3.636 0.460 -1.113 0.212
H27 0.414 2.336 1.484 0.021 -0.040 0.295
H28 -1.354 1.079 0.497 -0.208 0.258 -0.144
H29 -1.743 -0.418 1.285 0.055 -0.063 -0.124
H30 -1.658 -1.594 -0.908 -0.039 -1.015 -0.061
H31 -2.838 -0.312 -0.950 -0.697 0.081 -0.035

C[S@](=O)[C@H]1CC[C@@H]1c1ccc([N+](=O)[O-])cc1

Energy above the relaxed shape: 3.221 eV

atom x y z Fx Fy Fz
C1 -2.686 3.298 0.184 2.554 -7.106 5.571
S2 -1.652 2.200 -0.866 -2.518 -1.215 -1.131
O3 -2.676 1.620 -1.880 1.822 0.768 1.433
C4 -1.350 0.837 0.344 -2.065 1.903 0.755
C5 -2.666 0.054 0.958 1.647 1.580 -3.878
C6 -1.790 -1.149 0.671 -2.265 -4.459 4.450
C7 -0.905 -0.461 -0.268 1.232 0.034 0.477
C8 0.547 -0.730 -0.185 1.148 -1.257 -7.402
C9 1.375 -0.725 0.850 -1.062 0.629 6.086
C10 2.738 -0.953 0.922 -0.592 -0.234 -4.597
C11 3.255 -1.225 -0.442 2.533 0.466 5.450
N12 4.734 -1.445 -0.369 0.254 -1.044 -8.062
O13 5.356 -1.441 0.616 1.041 0.150 2.648
O14 5.296 -1.671 -1.601 -1.922 0.799 4.231
C15 2.587 -1.251 -1.607 -3.706 0.500 0.915
C16 1.181 -1.014 -1.513 2.093 0.390 4.693
H17 -3.558 2.715 0.604 0.925 0.731 -0.756
H18 -2.003 3.592 1.016 -0.622 0.021 -0.436
H19 -2.886 4.028 -0.368 -2.042 6.051 -4.454
H20 -0.717 1.294 1.122 0.029 -0.541 -0.249
H21 -2.976 0.367 1.898 -0.523 0.105 1.638
H22 -3.428 0.175 0.164 0.082 -0.071 0.618
H23 -1.317 -1.430 1.706 -0.207 0.497 -1.945
H24 -2.383 -2.128 0.432 1.272 1.668 -0.194
H25 -1.292 -0.620 -1.255 -0.003 0.375 -0.695
H26 0.772 -0.546 1.828 1.482 -0.156 -1.213
H27 3.344 -0.841 1.800 0.111 -0.238 -0.037
H28 3.005 -1.479 -2.522 1.093 -0.331 -1.509
H29 0.637 -1.018 -2.366 -1.792 -0.013 -2.407

OCCC(=S)OC(F)(F)F

Energy above the relaxed shape: 6.273 eV

atom x y z Fx Fy Fz
O1 0.105 -2.663 0.129 2.496 -2.230 0.728
C2 1.153 -1.732 0.247 -4.672 2.576 -3.782
C3 1.066 -0.588 -0.817 -6.069 0.567 6.983
C4 -0.446 0.083 -0.707 19.259 3.752 9.149
S5 -1.624 -0.092 -1.330 -18.848 -4.376 -10.430
O6 -0.283 1.325 0.075 4.373 -1.379 2.081
C7 -1.176 2.035 0.760 0.367 1.261 -6.977
F8 -2.069 1.223 1.262 -0.206 1.421 2.039
F9 -1.726 2.750 -0.306 -2.678 -0.116 0.102
F10 -0.597 3.104 1.295 0.033 -1.707 3.222
H11 -0.612 -2.324 -0.358 -0.849 0.853 -0.898
H12 0.960 -1.196 1.046 -1.115 2.380 4.605
H13 2.138 -1.795 0.331 4.321 -3.145 -0.155
H14 1.642 0.168 -0.497 2.544 2.545 0.567
H15 1.183 -0.955 -1.673 1.047 -2.402 -7.234